**Isomers (computed, gas phase, 298.15 K)**

C8H12O (±0.8 kJ/mol):

| isomer | relative enthalpy (kJ/mol) |
| --- | --- |
| C=CCC(=O)/C=C/CC | 0 |
| C=CCC(=O)/C=C\CC | 8 |

C7H13NO3 (±0.9 kJ/mol):

| isomer | relative enthalpy (kJ/mol) |
| --- | --- |
| CC(=O)NC[C@H](CO)[C@H]1CO1 | 0 |
| CC(=O)NC[C@H](CO)[C@@H]1CO1 | 7 |

C6H5N5O4S2 (±3 kJ/mol):

| isomer | relative enthalpy (kJ/mol) |
| --- | --- |
| O=C(CS(=O)(=O)c1cnn[nH]1)Oc1ncns1 | 0 |
| CS(=O)(=O)c1ncc(C(=O)Oc2nn[nH]n2)s1 | 26 |

C9H18O2Si (±0.9 kJ/mol):

| isomer | relative enthalpy (kJ/mol) |
| --- | --- |
| CC(=O)C[C@H](O)/C=C/[Si](C)(C)C | 0 |
| CC(=O)C[C@H](O)/C=C\[Si](C)(C)C | 5 |